**Isomers, computed (isolated molecules, 298.15 K)**

C13H14N2O3 (±1.2 kJ/mol)

isomer	relative enthalpy (kJ/mol)
C=C/C=C(\C(=O)c1ccc([N+](=O)[O-])cc1)N(C)C	0
C=C/C=C(/C(=O)c1ccc([N+](=O)[O-])cc1)N(C)C	7

C12H20F3N3O3 (±1.3 kJ/mol)

isomer	relative enthalpy (kJ/mol)
CC(C)(C)C[C@H](CO)O[C@@H](N)c1[nH]ncc1OC(F)(F)F	0
CC(C)(C)C[C@H](CO)O[C@H](N)c1[nH]ncc1OC(F)(F)F	13

C7H13FS (±1.7 kJ/mol)

isomer	relative enthalpy (kJ/mol)
C[C@H]1CC[C@H](S)C[C@H]1F	0
CS[C@H]1CCC[C@H](F)C1	16
CS[C@@H]1CC[C@@H](F)CC1	16
CS[C@H]1CCCC[C@@H]1F	18
CC(C)[C@H]1CSC[C@H]1F	23
CC(C)(C)C(=S)CCF	87
CS[C@H]1[C@H](CF)C[C@@H]1C	113
FCCSCC1CCC1	139

C4H8N2O (±0.7 kJ/mol)

isomer	relative enthalpy (kJ/mol)
C/N=C(\C)C(N)=O	0
C/N=C(/C)C(N)=O	26

C11H11F3N4 (±3 kJ/mol)

isomer	relative enthalpy (kJ/mol)
CC(C)(C)c1nnc2c(C(F)(F)F)cncc2n1	0
C#CCCC(F)(F)c1nn([C@H](C)CC#N)nc1F	204

C7H13ClOS (±0.8 kJ/mol)

isomer	relative enthalpy (kJ/mol)
C[S@](=O)[C@@H]1CC[C@H](CCl)C1	0
C[S@](=O)[C@H]1CC[C@H](CCl)C1	1
C[S@](=O)[C@H]1CC[C@@H](CCl)C1	1
C[S@](=O)[C@@H]1CC[C@@H](CCl)C1	2